Computed acidities of O=C(CF)Nc1cccc(Cc2ccccc2)c1 (isolated molecules, 298.15 K, ±3 kJ/mol)

{"ion_formed": "O=C(CF)[N-]c1cccc(Cc2ccccc2)c1", "atom": "N", "deprotonation_enthalpy_kj_per_mol": 1439.7}
{"ion_formed": "O=C([CH-]F)Nc1cccc(Cc2ccccc2)c1", "atom": "C", "deprotonation_enthalpy_kj_per_mol": 1529.8}